Bonds broken and formed (calculated, isolated molecules, 298.15 K, bond dissociation enthalpies in kcal/mol, machine-learned potential, ±0.6 kcal/mol)

COC(=O)c1ccc(S)nc1 + methane, C → Cc1ccc(S)nc1 + methyl formate, COC=O; broken C-C in COC(=O)c1ccc(S)nc1 109.1, C-H in methane, C 104.7; formed C-C in Cc1ccc(S)nc1 104.8, C-H in methyl formate, COC=O 99.4; ΔH 213.8 - 204.2 = 9.6 kcal/mol

COC(=O)c1ccc([N+](=O)[O-])cn1 + methane, C → ethane, CC + O=C(O)c1ccc([N+](=O)[O-])cn1; broken C-O in COC(=O)c1ccc([N+](=O)[O-])cn1 89.0, C-H in methane, C 104.7; formed C-C in ethane, CC 90.0, O-H in O=C(O)c1ccc([N+](=O)[O-])cn1 113.0; ΔH 193.7 - 203.0 = -9.3 kcal/mol